Relaxed molecules: calculated positions (Å); atoms in the order of the SMILES, hydrogens last

**C/C(=C\CC#N)[Si](C)(C)C**

atom	x (Å)	y (Å)	z (Å)
C1	0.822	-1.869	0.124
C2	0.062	-0.629	-0.274
C3	-0.852	-0.592	-1.253
C4	-1.283	-1.736	-2.139
C5	-2.729	-1.954	-2.056
N6	-3.873	-2.109	-1.980
Si7	0.455	0.939	0.681
C8	-0.598	2.355	0.075
C9	0.130	0.636	2.496
C10	2.264	1.345	0.441
H11	1.894	-1.721	-0.023
H12	0.676	-2.079	1.184
H13	0.534	-2.761	-0.430
H14	-1.359	0.342	-1.469
H15	-1.043	-1.512	-3.180
H16	-0.783	-2.666	-1.883
H17	-1.662	2.154	0.208
H18	-0.359	3.258	0.640
H19	-0.421	2.571	-0.980
H20	0.762	-0.163	2.887
H21	0.339	1.534	3.078
H22	-0.910	0.357	2.671
H23	2.905	0.535	0.792
H24	2.493	1.523	-0.610
H25	2.535	2.243	0.999

**CC(=O)OC(CC(=O)O)CC(=O)O**

atom	x (Å)	y (Å)	z (Å)
C1	-1.337	-1.751	-2.593
C2	-0.275	-1.387	-1.600
O3	0.828	-1.862	-1.543
O4	-0.723	-0.440	-0.749
C5	0.247	0.073	0.183
C6	0.316	-0.868	1.372
C7	1.402	-0.506	2.345
O8	2.151	0.432	2.253
O9	1.450	-1.377	3.370
C10	-0.228	1.459	0.544
C11	-0.189	2.386	-0.640
O12	0.408	2.194	-1.665
O13	-0.899	3.508	-0.408
H14	-0.959	-2.518	-3.259
H15	-2.221	-2.108	-2.070
H16	-1.621	-0.867	-3.159
H17	1.214	0.120	-0.313
H18	-0.635	-0.892	1.906
H19	0.513	-1.881	1.023
H20	2.170	-1.086	3.944
H21	0.425	1.879	1.310
H22	-1.241	1.435	0.945
H23	-0.795	4.061	-1.192